**Reaction thermochemistry (computed, gas phase, 298.15 K, ±0.03 eV)**

reaction: ΔH (eV) | Gibbs energy of reaction (eV)
CSc1ccc(F)nc1 + O[N+](=O)[O-] ⇌ CSc1ccc(F)nc1[N+](=O)[O-] + O: -1.065 | -1.001
CSc1ccc(F)nc1 + ClCl ⇌ CSc1ccc(F)nc1Cl + Cl: -1.265 | -1.229
O=[N+]([O-])c1ccc(CO)[nH]1 + C ⇌ CO + Cc1ccc([N+](=O)[O-])[nH]1: 0.185 | 0.091
O=[N+]([O-])c1ccc(CO)[nH]1 + ClCl ⇌ O=[N+]([O-])c1cc(Cl)c(CO)[nH]1 + Cl: -1.146 | -1.139
CCCCCCCOC + C ⇌ CCCCCC + CCOC: 0.086 | 0.011
CCCCCCCOC + ClCl ⇌ CCCCCC(Cl)COC + Cl: -1.348 | -1.298
N#Cc1cccc(C(=O)NCC(F)(F)F)c1 + ClCl ⇌ N#Cc1cccc(C(=O)NC(Cl)C(F)(F)F)c1 + Cl: -1.104 | -1.072
N#Cc1cccc(C(=O)NCC(F)(F)F)c1 + O ⇌ N#Cc1cccc(C(=O)O)c1 + NCC(F)(F)F: 0.109 | 0.030